Computed positions (Å) and forces (eV/Å, ±0.009), a distorted molecule. Atoms in the order of the SMILES, hydrogens last

# CC#C[C@@H]1CC[C@@H]1C(N)=O

Energy above the relaxed shape: 8.902 eV

atom  x (Å)   y (Å)   z (Å)   Fx (eV/Å)  Fy (eV/Å)  Fz (eV/Å)
C1    -0.625  1.512   3.159   3.685      -0.445     5.060
C2    -0.579  1.164   1.830   0.001      -0.031     -0.378
C3    -0.532  1.030   0.651   0.838      -1.776     -5.567
C4    -0.412  0.646   -0.916  -3.221     -2.336     4.004
C5    -1.606  -0.554  -1.402  4.514      1.267      1.326
C6    -0.307  -0.976  -2.589  5.635      -11.357    28.220
C7    0.663   -0.294  -1.436  0.880      -0.616     -2.265
C8    1.373   -1.471  -0.273  -7.084     4.321      -4.491
N9    2.308   -0.709  0.282   1.954      2.341      4.434
O10   0.652   -2.439  -0.040  3.128      0.631      0.505
H11   -1.546  1.341   3.689   -0.196     0.002      0.137
H12   0.323   0.996   3.832   -2.694     0.278      -1.735
H13   -0.179  2.476   3.387   -0.883     0.801      -0.466
H14   -0.652  1.577   -1.363  0.503      0.561      -1.222
H15   -2.424  -0.047  -1.857  -1.018     -0.185     0.058
H16   -1.687  -1.148  -0.385  -0.278     0.625      -2.760
H17   -0.217  -2.074  -2.423  0.048      0.854      -1.119
H18   -0.533  -0.652  -3.273  -6.476     10.628     -22.377
H19   1.477   0.324   -1.846  0.257      -0.614     0.079
H20   2.361   -1.165  1.177   1.268      -0.040     1.052
H21   2.300   0.509   0.648   -0.860     -4.906     -2.493